Calculated tautomers (isolated molecules, 298.15 K, from a machine-learned potential, ±0.5 kcal/mol):

tautomer A: tautomer B; ΔH (A to B) (kcal/mol); ΔG (A to B) (kcal/mol); B at equilibrium (%)
- CN(C)CC(O)=COC(F)(F)F: CN(C)C=C(O)COC(F)(F)F; -1.7; -2.3; 98
- CN(C)CC(O)=COC(F)(F)F: CN(C)CC(=O)COC(F)(F)F; -6.1; -6.7; >99
- CC(=S)OCC(F)F: C=C(S)OCC(F)F; 14.7; 14.7; <1
- CSc1ncccc1C(C)=O: C=C(O)c1cccnc1SC; 10.6; 10.8; <1
- NCCNC(=O)OCN: NCCN=C(O)OCN; 17.8; 19.5; <1
- C=CC(=O)NC(=O)CC(C)(OC)c1cc[nH]n1: C=CC(=O)NC(=O)CC(C)(OC)c1ccn[nH]1; 1.3; 1.1; 13
- C=CC(=O)NC(=O)CC(C)(OC)c1cc[nH]n1: C=CC(O)=NC(=O)CC(C)(OC)c1cc[nH]n1; 10.3; 11.1; <1
- C=CC(=O)NC(=O)CC(C)(OC)c1cc[nH]n1: C=CC(=O)NC(O)=CC(C)(OC)c1cc[nH]n1; 16.6; 16.1; <1
- C=CC(=O)NC(=O)CC(C)(OC)c1cc[nH]n1: C=CC(=O)NC(O)=CC(C)(OC)c1ccn[nH]1; 17.0; 17.4; <1
- CS(=O)C(=O)CCC(=O)CCl: CS(=O)C(=O)CC=C(O)CCl; 4.1; 5.3; <1
- CS(=O)C(=O)CCC(=O)CCl: CS(=O)C(O)=CCC(O)=CCl; 15.8; 16.3; <1
- CS(=O)C(=O)CCC(=O)CCl: CS(=O)C(O)=CC=C(O)CCl; 12.3; 12.7; <1
- CS(=O)C(=O)CCC(=O)CCl: CS(=O)C(=O)CCC(O)=CCl; 9.1; 9.4; <1
- NCc1cccc(NC(=O)C[N+](=O)[O-])c1: NCc1cccc(NC(=O)C=[N+]([O-])O)c1; 7.1; 7.5; <1
- NCc1cccc(NC(=O)C[N+](=O)[O-])c1: NCc1cccc(NC(O)=C=[N+]([O-])O)c1; 53.1; 53.2; <1
- NCc1cccc(NC(=O)C[N+](=O)[O-])c1: NCc1cccc(N=C(O)C[N+](=O)[O-])c1; 12.6; 12.9; <1
- NCc1cccc(NC(=O)C[N+](=O)[O-])c1: NCc1cccc(NC(O)=C[N+](=O)[O-])c1; 8.8; 9.6; <1
- C=COC(C=CO)S(C)=O: C=COC(CC=O)S(C)=O; -2.3; -3.8; >99
- C=CC(CN)OC(=O)CC(=C)C: C=CC(CN)OC(O)=CC(=C)C; 22.9; 23.8; <1
- O=S(=O)(Nc1nnn[nH]1)c1ncc(O)nc1Cl: O=c1cnc(S(=O)(=O)Nc2nnn[nH]2)c(Cl)[nH]1; 3.3; 3.2; <1
- O=S(=O)(Nc1nnn[nH]1)c1ncc(O)nc1Cl: O=S(=O)(Nc1nn[nH]n1)c1ncc(O)nc1Cl; 2.1; 2.0; 3
- O=S(=O)(Nc1nnn[nH]1)c1ncc(O)nc1Cl: O=S(=O)(N=c1[nH]nn[nH]1)c1ncc(O)nc1Cl; 1.4; 1.6; 7
- O=S(=O)(Nc1nnn[nH]1)c1ncc(O)nc1Cl: O=c1cnc(S(=O)(=O)Nc2nn[nH]n2)c(Cl)[nH]1; 4.7; 4.5; <1
- CSN1CC(N)CC1=O: CSN1CC(N)C=C1O; 21.7; 22.1; <1
- CC(C)(C)C1CCCC1C=O: CC(C)(C)C1CCCC1=CO; 8.1; 9.0; <1